Enthalpies of homolysis, computed (gas phase, 298.15 K, ±0.02 eV)

3-nitropyridine, O=[N+]([O-])c1cccnc1:

bond: radicals formed | enthalpy of homolysis (eV)
- C-N: O=[N+][O-] + [c]1cccnc1 | 3.112
- C-H: O=[N+]([O-])c1cc[c]nc1 + hydrogen atom, [H] | 4.699
- C-H: O=[N+]([O-])c1[c]nccc1 + hydrogen atom, [H] | 4.741
- C-H: O=[N+]([O-])c1c[c]cnc1 + hydrogen atom, [H] | 4.942
- C-H: O=[N+]([O-])c1[c]ccnc1 + hydrogen atom, [H] | 4.997

COC(C)(C)CCN:

- C-O: methyl radical, [CH3] + CC(C)([O])CCN | 3.544
- C-C: [CH2]C(C)(C)OC + [CH2]N | 3.575
- C-C: CO[C](C)CCN + methyl radical, [CH3] | 3.677
- C-C: CO[C](C)C + [CH2]CN | 3.688
- C-N: [CH2]CC(C)(C)OC + amino radical, [NH2] | 3.694
- C-O: methoxy radical, C[O] + C[C](C)CCN | 3.704
- C-H: COC(C)(C)C[CH]N + hydrogen atom, [H] | 3.921
- C-H: [CH2]OC(C)(C)CCN + hydrogen atom, [H] | 4.168
- C-H: COC(C)(C)[CH]CN + hydrogen atom, [H] | 4.310
- N-H: COC(C)(C)CC[NH] + hydrogen atom, [H] | 4.333
- C-H: [CH2]C(C)(CCN)OC + hydrogen atom, [H] | 4.429

CSC1COC(S)C1:

- C-S: C[S] + SC1C[CH]CO1 | 3.054
- C-S: CSC1C[CH]OC1 + sulfanyl radical, [SH] | 3.095
- C-S: methyl radical, [CH3] + [S]C1COC(S)C1 | 3.219
- S-H: CSC1COC([S])C1 + hydrogen atom, [H] | 3.808
- C-H: CS[C]1COC(S)C1 + hydrogen atom, [H] | 3.982
- C-H: CSC1CO[C](S)C1 + hydrogen atom, [H] | 3.993
- C-H: CSC1[CH]OC(S)C1 + hydrogen atom, [H] | 4.055
- C-H: [CH2]SC1COC(S)C1 + hydrogen atom, [H] | 4.068
- C-H: CSC1[CH]C(S)OC1 + hydrogen atom, [H] | 4.171

CN1CNC2CSC2C1:

- C-N: methyl radical, [CH3] + C1[N]CC2SCC2N1 | 3.537
- C-H: CN1[CH]C2SCC2NC1 + hydrogen atom, [H] | 3.805
- C-H: CN1[CH]NC2CSC2C1 + hydrogen atom, [H] | 3.982
- C-H: [CH2]N1CNC2CSC2C1 + hydrogen atom, [H] | 4.044
- C-H: CN1CNC2[CH]SC2C1 + hydrogen atom, [H] | 4.098
- C-H: CN1CNC2CS[C]2C1 + hydrogen atom, [H] | 4.118
- C-H: CN1CN[C]2CSC2C1 + hydrogen atom, [H] | 4.165
- N-H: CN1C[N]C2CSC2C1 + hydrogen atom, [H] | 4.217

O=C(O)c1cnc[nH]1:

- N-H: O=C(O)C1=CN=C[N]1 + hydrogen atom, [H] | 4.419
- C-O: O=[C]c1cnc[nH]1 + hydroxyl radical, [OH] | 4.773
- O-H: [O]C(=O)c1cnc[nH]1 + hydrogen atom, [H] | 4.855
- C-C: O=[C]O + [c]1cnc[nH]1 | 5.058
- C-H: O=C(O)c1cn[c][nH]1 + hydrogen atom, [H] | 5.095
- C-H: O=C(O)c1[c]nc[nH]1 + hydrogen atom, [H] | 5.119

CC(=O)NCN=C=O:

- C-N: [CH2]NC(C)=O + [N]=C=O | 3.635
- C-H: CC(=O)N[CH]N=C=O + hydrogen atom, [H] | 3.816
- C-N: CC([NH])=O + [CH2]N=C=O | 3.827
- C-C: methyl radical, [CH3] + O=[C]NCN=C=O | 3.856
- C-N: acetyl radical, C[C]=O + [NH]CN=C=O | 4.109
- C-H: [CH2]C(=O)NCN=C=O + hydrogen atom, [H] | 4.274
- N-H: CC(=O)[N]CN=C=O + hydrogen atom, [H] | 4.675

C=Cc1cc[nH]n1:

- N-H: C=CC1=N[N]C=C1 + hydrogen atom, [H] | 4.392
- C-H: C=[C]c1cc[nH]n1 + hydrogen atom, [H] | 4.665
- C-H: [CH]=Cc1cc[nH]n1 + hydrogen atom, [H] | 4.833
- C-H: C=Cc1c[c][nH]n1 + hydrogen atom, [H] | 5.177
- C-H: C=Cc1[c]c[nH]n1 + hydrogen atom, [H] | 5.223
- C-C: vinyl radical, [CH]=C + [c]1cc[nH]n1 | 5.297

CP(C)CC(=N)Cl:

- C-P: C[P]C + [CH2]C(=N)Cl | 2.873
- C-P: methyl radical, [CH3] + C[P]CC(=N)Cl | 3.228
- C-Cl: CP(C)C[C]=N + chlorine atom, [Cl] | 3.737
- C-C: [CH2]P(C)C + N=[C]Cl | 3.833
- C-H: CP(C)[CH]C(=N)Cl + hydrogen atom, [H] | 3.838
- N-H: CP(C)CC(=[N])Cl + hydrogen atom, [H] | 4.146
- C-H: [CH2]P(C)CC(=N)Cl + hydrogen atom, [H] | 4.226